Proton affinity by substituent (calculated, isolated molecules, 298.15 K, machine-learned potential, ±0.5 kcal/mol)

| substituent | molecule | product | proton affinity (kcal/mol) |
| --- | --- | --- | --- |
| methylsulfonyl | C#Cc1cccc(S(C)(=O)=O)n1 | C#Cc1cccc(S(C)(=O)=O)[nH+]1 | 215.7 |
| chloro | C#Cc1cccc(Cl)n1 | C#Cc1cccc(Cl)[nH+]1 | 216.5 |
| bromo | C#Cc1cccc(Br)n1 | C#Cc1cccc(Br)[nH+]1 | 217.4 |
| hydroxy | C#Cc1cccc(O)n1 | C#Cc1cccc(O)[nH+]1 | 218.5 |
| formyl | C#Cc1cccc(C=O)n1 | C#Cc1cccc(C=O)[nH+]1 | 218.5 |
| carbamoyl | C#Cc1cccc(C(N)=O)n1 | C#Cc1cccc(C(N)=O)[nH+]1 | 220.0 |
| mercapto | C#Cc1cccc(S)n1 | C#Cc1cccc(S)[nH+]1 | 220.4 |
| acetyl | C#Cc1cccc(C(C)=O)n1 | C#Cc1cccc(C(C)=O)[nH+]1 | 222.4 |
| ethynyl | C#Cc1cccc(C#C)n1 | C#Cc1cccc(C#C)[nH+]1 | 223.2 |
| methylthio | C#Cc1cccc(SC)n1 | C#Cc1cccc(SC)[nH+]1 | 223.9 |
| vinyl | C#Cc1cccc(C=C)n1 | C#Cc1cccc(C=C)[nH+]1 | 225.4 |
| methoxycarbonyl | C#Cc1cccc(C(=O)OC)n1 | C#Cc1cccc(C(=O)OC)[nH+]1 | 225.8 |
| amino | C#Cc1cccc(N)n1 | C#Cc1cccc(N)[nH+]1 | 226.7 |
| cyclopropyl | C#Cc1cccc(C2CC2)n1 | C#Cc1cccc(C2CC2)[nH+]1 | 227.4 |
| hydroxymethyl | C#Cc1cccc(CO)n1 | C#Cc1cccc(CO)[nH+]1 | 227.5 |
| ethyl | C#Cc1cccc(CC)n1 | C#Cc1cccc(CC)[nH+]1 | 227.8 |
| phenyl | C#Cc1cccc(-c2ccccc2)n1 | C#Cc1cccc(-c2ccccc2)[nH+]1 | 228.7 |
| tert-butyl | C#Cc1cccc(C(C)(C)C)n1 | C#Cc1cccc(C(C)(C)C)[nH+]1 | 229.4 |
| benzyl | C#Cc1cccc(Cc2ccccc2)n1 | C#Cc1cccc(Cc2ccccc2)[nH+]1 | 231.7 |
| aminomethyl | C#Cc1cccc(CN)n1 | C#Cc1cccc(CN)[nH+]1 | 233.7 |